# Computed isomers (gas phase, 298.15 K)

## C9H15NO (±0.2 kcal/mol)

| isomer | relative enthalpy (kcal/mol) |
| --- | --- |
| CC(C)[C@@H]1C[C@@](C)(O)[C@@H]1C#N | 2.4 |
| CC(C)[C@@H]1C[C@@](C)(O)[C@H]1C#N | 1.0 |
| CC(C)[C@@H]1C[C@](C)(O)[C@@H]1C#N | 0.3 |
| CC(C)[C@@H]1C[C@](C)(O)[C@H]1C#N | 0.0 |

## C13H25N3O3S (±0.3 kcal/mol)

| isomer | relative enthalpy (kcal/mol) |
| --- | --- |
| CO[C@@H]1C[C@@H]1S(=O)(=O)N[C@H]1CCN[C@@H]2CNCC[C@@H]2C1 | 1.4 |
| CO[C@@H]1C[C@@H]1S(=O)(=O)N[C@@H]1CCN[C@@H]2CNCC[C@@H]2C1 | 1.4 |
| CO[C@@H]1C[C@H]1S(=O)(=O)N[C@@H]1CCN[C@@H]2CNCC[C@@H]2C1 | 0.1 |
| CO[C@@H]1C[C@@H]1S(=O)(=O)N[C@H]1CCN[C@H]2CNCC[C@H]2C1 | 0.0 |

## C10H16BrN5O (±0.3 kcal/mol)

| isomer | relative enthalpy (kcal/mol) |
| --- | --- |
| NC[C@@]1(C=O)[C@@H](CCCc2nn[nH]n2)C[C@@H]1Br | 1.8 |
| NC[C@@]1(C=O)[C@H](CCCc2nn[nH]n2)C[C@H]1Br | 1.7 |
| NC[C@@]1(C=O)[C@H](CCCc2nn[nH]n2)C[C@@H]1Br | 0.5 |
| NC[C@@]1(C=O)[C@@H](CCCc2nn[nH]n2)C[C@H]1Br | 0.0 |

## C7H10O7 (±0.6 kcal/mol)

| isomer | relative enthalpy (kcal/mol) |
| --- | --- |
| COC(=O)COC(=O)[C@@H](O)C(=O)OC | 14.3 |
| COC(=O)[C@@H](O)C(=O)OCOC(C)=O | 8.6 |
| COC(=O)COC(=O)[C@@H](O)OC(C)=O | 6.6 |
| CC(=O)OCOC(=O)[C@@H](O)OC(C)=O | 0.0 |

## C13H17FN4O4S (±0.3 kcal/mol)

| isomer | relative enthalpy (kcal/mol) |
| --- | --- |
| N[C@@](O)(c1ccnc([N+](=O)[O-])c1F)[C@@H]1C[C@@H]2NCS[C@@]2(CO)C1 | 12.0 |
| N[C@@](O)(c1ccnc([N+](=O)[O-])c1F)[C@@H]1C[C@H]2NCS[C@]2(CO)C1 | 10.9 |
| N[C@@](O)(c1ccnc([N+](=O)[O-])c1F)[C@@H]1C[C@H]2NCS[C@@]2(CO)C1 | 1.5 |
| N[C@@](O)(c1ccnc([N+](=O)[O-])c1F)[C@H]1C[C@@H]2NCS[C@]2(CO)C1 | 0.0 |

## C11H18N4O2 (±0.3 kcal/mol)

| isomer | relative enthalpy (kcal/mol) |
| --- | --- |
| ON[C@@H]1CCCC[C@@H](COc2cncnn2)C1 | 0.1 |
| ON[C@@H]1CCCC[C@H](COc2cncnn2)C1 | 0.0 |